**Bond dissociation enthalpies, calculated (isolated molecules, 298.15 K, ±2 kJ/mol)**

NCc1cccc(Cc2ccccc2)n1:

bond: radicals formed; bond dissociation enthalpy (kJ/mol)
- C-N: amino radical, [NH2] + [CH2]c1cccc(Cc2ccccc2)n1; 313.1
- C-C: [CH2]N + [c]1cccc(Cc2ccccc2)n1; 386.4
- C-C: NCc1ccc[c]n1 + benzyl radical, [CH2]c1ccccc1; 364.9
- C-C: [CH2]c1cccc(CN)n1 + phenyl radical, [c]1ccccc1; 385.1
- N-H: [NH]Cc1cccc(Cc2ccccc2)n1 + hydrogen atom, [H]; 418.6
- C-H: N[CH]c1cccc(Cc2ccccc2)n1 + hydrogen atom, [H]; 321.9
- C-H: NCc1[c]ccc(Cc2ccccc2)n1 + hydrogen atom, [H]; 473.6
- C-H: NCc1c[c]cc(Cc2ccccc2)n1 + hydrogen atom, [H]; 467.4
- C-H: NCc1cc[c]c(Cc2ccccc2)n1 + hydrogen atom, [H]; 473.7
- C-H: NCc1cccc([CH]c2ccccc2)n1 + hydrogen atom, [H]; 346.8
- C-H: NCc1cccc(Cc2[c]cccc2)n1 + hydrogen atom, [H]; 470.7
- C-H: NCc1cccc(Cc2c[c]ccc2)n1 + hydrogen atom, [H]; 470.5
- C-H: NCc1cccc(Cc2cc[c]cc2)n1 + hydrogen atom, [H]; 472.2

NCc1cccc(Cl)n1:

- C-N: amino radical, [NH2] + [CH2]c1cccc(Cl)n1; 312.2
- C-C: [CH2]N + Clc1ccc[c]n1; 391.0
- C-Cl: NCc1ccc[c]n1 + chlorine atom, [Cl]; 388.2
- N-H: [NH]Cc1cccc(Cl)n1 + hydrogen atom, [H]; 416.4
- C-H: N[CH]c1cccc(Cl)n1 + hydrogen atom, [H]; 316.7
- C-H: NCc1[c]ccc(Cl)n1 + hydrogen atom, [H]; 477.3
- C-H: NCc1c[c]cc(Cl)n1 + hydrogen atom, [H]; 469.3
- C-H: NCc1cc[c]c(Cl)n1 + hydrogen atom, [H]; 480.3

NCc1cccc(F)n1:

- C-N: amino radical, [NH2] + [CH2]c1cccc(F)n1; 309.4
- C-C: [CH2]N + Fc1ccc[c]n1; 390.5
- C-F: NCc1ccc[c]n1 + fluorine atom, [F]; 526.2
- N-H: [NH]Cc1cccc(F)n1 + hydrogen atom, [H]; 414.8
- C-H: N[CH]c1cccc(F)n1 + hydrogen atom, [H]; 314.9
- C-H: NCc1[c]ccc(F)n1 + hydrogen atom, [H]; 478.0
- C-H: NCc1c[c]cc(F)n1 + hydrogen atom, [H]; 468.9
- C-H: NCc1cc[c]c(F)n1 + hydrogen atom, [H]; 483.3